Reaction enthalpies from bond strengths, calculated (gas phase, 298.15 K, bond dissociation enthalpies in kcal/mol, machine-learned potential, ±0.6 kcal/mol)

O=C(CCCO)N=Cc1ccc([N+](=O)[O-])cc1 + hydrogen sulfide (S) -> OCCCS + O=CN=Cc1ccc([N+](=O)[O-])cc1: ΔH 13.1 kcal/mol
  broken: C-C in O=C(CCCO)N=Cc1ccc([N+](=O)[O-])cc1 66.8, S-H in hydrogen sulfide (S) 90.9
  formed: C-S in OCCCS 75.0, C-H in O=CN=Cc1ccc([N+](=O)[O-])cc1 69.6

C1CCC2NSCC2C1 + methane (C) -> CC1SNC2CCCCC21 + hydrogen ([H][H]): ΔH 10.3 kcal/mol
  broken: C-H in C1CCC2NSCC2C1 92.3, C-H in methane (C) 104.7
  formed: C-C in CC1SNC2CCCCC21 82.6, H-H in hydrogen ([H][H]) 104.1

C=C(C)CC(N)=S + chloromethane (CCl) -> methane (C) + C=C(C)C(Cl)C(N)=S: ΔH -3.8 kcal/mol
  broken: H-C in C=C(C)CC(N)=S 84.9, C-Cl in chloromethane (CCl) 83.6
  formed: H-C in methane (C) 104.7, C-Cl in C=C(C)C(Cl)C(N)=S 67.6

O=Cc1cc(C=O)nc(Cl)n1 + chloromethane (CCl) -> methane (C) + O=Cc1nc(Cl)nc(C=O)c1Cl: ΔH 5.2 kcal/mol
  broken: H-C in O=Cc1cc(C=O)nc(Cl)n1 119.2, C-Cl in chloromethane (CCl) 83.6
  formed: H-C in methane (C) 104.7, C-Cl in O=Cc1nc(Cl)nc(C=O)c1Cl 92.9

COC(=O)c1nc2ccc(Br)cc2[nH]1 + hydrogen chloride (Cl) -> chloromethane (CCl) + O=C(O)c1nc2ccc(Br)cc2[nH]1: ΔH -4.1 kcal/mol
  broken: C-O in COC(=O)c1nc2ccc(Br)cc2[nH]1 90.8, Cl-H in hydrogen chloride (Cl) 103.0
  formed: C-Cl in chloromethane (CCl) 83.6, O-H in O=C(O)c1nc2ccc(Br)cc2[nH]1 114.3

CS(=O)(=O)CNC(=O)c1cccc(O)c1 + hydrogen peroxide (OO) -> O=C(NCO)c1cccc(O)c1 + CS(=O)(=O)O: ΔH -67.2 kcal/mol
  broken: C-S in CS(=O)(=O)CNC(=O)c1cccc(O)c1 65.8, O-O in hydrogen peroxide (OO) 50.1
  formed: C-O in O=C(NCO)c1cccc(O)c1 92.7, S-O in CS(=O)(=O)O 90.4

Nc1ccc(CSCc2ccccc2)cc1 + chlorine (ClCl) -> Nc1ccc(CSCCl)cc1 + chlorobenzene (Clc1ccccc1): ΔH -19.4 kcal/mol
  broken: C-C in Nc1ccc(CSCc2ccccc2)cc1 97.4, Cl-Cl in chlorine (ClCl) 57.8
  formed: C-Cl in Nc1ccc(CSCCl)cc1 77.7, C-Cl in chlorobenzene (Clc1ccccc1) 96.9